Calculated bonds broken and formed (isolated molecules, 298.15 K, bond dissociation enthalpies in kcal/mol, ±0.5 kcal/mol)

Cc1ccc(C)nn1 + S -> CS + Cc1cccnn1
Broken: C-C in Cc1ccc(C)nn1 101.5, S-H in S 90.9
Formed: C-S in CS 74.4, C-H in Cc1cccnn1 108.8
ΔH = 192.4 - 183.2 = 9.2 kcal/mol

Cc1ccc(Cc2ccccc2)nn1 + N -> Cc1ccc(CN)nn1 + c1ccccc1
Broken: C-C in Cc1ccc(Cc2ccccc2)nn1 92.9, N-H in N 107.2
Formed: C-N in Cc1ccc(CN)nn1 75.6, C-H in c1ccccc1 112.6
ΔH = 200.1 - 188.2 = 11.9 kcal/mol

Cc1ccc(F)nn1 + Cl -> Fc1ccc(CCl)nn1 + [H][H]
Broken: C-H in Cc1ccc(F)nn1 92.2, Cl-H in Cl 103.0
Formed: C-Cl in Fc1ccc(CCl)nn1 72.8, H-H in [H][H] 104.1
ΔH = 195.2 - 176.9 = 18.3 kcal/mol

Cc1ccc(N)nn1 + C -> CCc1ccc(N)nn1 + [H][H]
Broken: C-H in Cc1ccc(N)nn1 90.7, C-H in C 104.7
Formed: C-C in CCc1ccc(N)nn1 78.6, H-H in [H][H] 104.1
ΔH = 195.4 - 182.7 = 12.7 kcal/mol